Calculated conformers of CN(C)C[C@H]1CS[C@@H](C(F)(F)F)C[C@@H]1Br (isolated molecules, atoms numbered as in the SMILES, hydrogens last, from a machine-learned potential, ±0.1 kcal/mol)

conformer: shape, ΔE (kcal/mol)
1: C1-N2-C4-C5 -68°; N2-C4-C5-C6 -172°; S7-C8-C9-F10 65°; C4 on C5 axial; C9 on C8 equatorial; Br15 on C14 axial, 0.00
2: C1-N2-C4-C5 -160°; N2-C4-C5-C6 61°; S7-C8-C9-F10 64°; C4 on C5 axial; C9 on C8 equatorial; Br15 on C14 axial, 0.76
3: C1-N2-C4-C5 -124°; N2-C4-C5-C6 -63°; S7-C8-C9-F10 63°; C4 on C5 equatorial; C9 on C8 axial; Br15 on C14 equatorial, 1.89
4: C1-N2-C4-C5 171°; N2-C4-C5-C6 180°; S7-C8-C9-F10 -177°, 3.57